## Geometry, computed (isolated molecules, Å, at the energy minimum)

31
C8H13ClN8O
C -0.930 0.308 -2.190
C 0.920 0.536 0.809
H -2.059 1.788 -3.223
H 1.587 -0.444 -0.940
C 0.242 1.748 0.265
H 1.719 -1.214 4.019
Cl -2.026 2.927 -0.605
N 0.105 -0.386 -2.615
C -1.248 1.437 0.049
N 1.960 -1.413 0.858
C 2.690 -2.848 3.141
H -3.457 -0.186 0.088
H 0.495 2.938 -1.237
H -3.587 0.738 -1.407
H 3.699 -2.492 2.916
N 0.900 0.180 2.082
N -1.331 1.095 -3.197
H -1.061 -0.622 -0.345
H 0.305 2.531 1.025
C -3.047 -0.069 -0.914
C -1.550 0.223 -0.835
H 2.692 -3.358 4.100
C 1.547 -1.022 2.055
N -0.525 0.902 -4.258
H -3.220 -0.990 -1.467
N 0.329 0.011 -3.896
O 0.898 2.124 -0.923
N 1.538 -0.384 0.068
H 2.406 -3.558 2.369
H -1.705 1.277 1.023
N 1.713 -1.777 3.186
SMILES: CNc1n[nH]c([C@@H](O)[C@@H](Cl)[C@@H](C)c2nnn[nH]2)n1